Reaction enthalpies from bond strengths (calculated, isolated molecules, 298.15 K, bond dissociation enthalpies in kcal/mol, from a machine-learned potential, ±0.5 kcal/mol)

CC(=O)Oc1nc(CO)cs1 + ClCl -> OCCl + CC(=O)Oc1nc(Cl)cs1: ΔH -18.8 kcal/mol
  broken: C-C in CC(=O)Oc1nc(CO)cs1 103.4, Cl-Cl in ClCl 57.8
  formed: C-Cl in OCCl 83.2, C-Cl in CC(=O)Oc1nc(Cl)cs1 96.8

CC(=O)Oc1nc(Cc2ccccc2)cs1 + CCl -> Cc1nc(Cc2ccccc2)cs1 + CC(=O)OCl: ΔH 30.4 kcal/mol
  broken: C-O in CC(=O)Oc1nc(Cc2ccccc2)cs1 97.9, C-Cl in CCl 83.6
  formed: C-C in Cc1nc(Cc2ccccc2)cs1 104.1, O-Cl in CC(=O)OCl 47.0

CC(=O)Oc1nc(N)cs1 + Cl -> Nc1csc(OC(=O)CCl)n1 + [H][H]: ΔH 21.9 kcal/mol
  broken: C-H in CC(=O)Oc1nc(N)cs1 98.7, Cl-H in Cl 103.0
  formed: C-Cl in Nc1csc(OC(=O)CCl)n1 75.7, H-H in [H][H] 104.1

CC(=O)c1csc(Br)n1 + OO -> Oc1csc(Br)n1 + CC(=O)O: ΔH -73.5 kcal/mol
  broken: C-C in CC(=O)c1csc(Br)n1 101.2, O-O in OO 50.1
  formed: C-O in Oc1csc(Br)n1 115.5, C-O in CC(=O)O 109.3